Calculated conformers (isolated molecules, atoms numbered as in the SMILES, hydrogens last, ±0.4 kJ/mol):

CO[C@@](O)(Cc1cccs1)[S@](C)=O

conformer: shape | energy above the lowest (kJ/mol)
- 1: C1-O2-C3-O4 49°; O2-C3-O4-H17 -94°; O2-C3-C5-C6 68°; C3-C5-C6-C7 -35°; O2-C3-S11-C12 -158°; hydrogen bond O4-H···O13 1.80 Å | 0.0
- 2: C1-O2-C3-O4 49°; O2-C3-O4-H17 -95°; O2-C3-C5-C6 -172°; C3-C5-C6-C7 -136°; O2-C3-S11-C12 -156°; hydrogen bond O4-H···O13 1.81 Å | 8.4
- 3: C1-O2-C3-O4 -24°; O2-C3-O4-H17 -79°; O2-C3-C5-C6 -59°; C3-C5-C6-C7 -80°; O2-C3-S11-C12 -165°; hydrogen bond O4-H···O13 1.87 Å | 9.2
- 4: C1-O2-C3-O4 49°; O2-C3-O4-H17 -92°; O2-C3-C5-C6 -170°; C3-C5-C6-C7 48°; O2-C3-S11-C12 -158°; hydrogen bond O4-H···O13 1.81 Å | 9.9
- 5: C1-O2-C3-O4 -56°; O2-C3-O4-H17 -62°; O2-C3-C5-C6 54°; C3-C5-C6-C7 105°; O2-C3-S11-C12 -42° | 18.8

CO[C@@](O)(Cc1ccncc1)C(F)(F)F

- 1: C1-O2-C3-O4 50°; O2-C3-O4-H19 74°; O2-C3-C5-C6 -70°; C3-C5-C6-C7 83°; O2-C3-C12-F13 -52° | 0.0
- 2: C1-O2-C3-O4 -54°; O2-C3-O4-H19 -60°; O2-C3-C5-C6 61°; C3-C5-C6-C7 110°; O2-C3-C12-F13 -172° | 6.2
- 3: C1-O2-C3-O4 -65°; O2-C3-O4-H19 -56°; O2-C3-C5-C6 173°; C3-C5-C6-C7 -108°; O2-C3-C12-F13 -65° | 7.2
- 4: C1-O2-C3-O4 59°; O2-C3-O4-H19 70°; O2-C3-C5-C6 63°; C3-C5-C6-C7 106°; O2-C3-C12-F13 77° | 9.8

CO[C@@](O)(Cc1ccncc1)C(F)F

- 1: C1-O2-C3-O4 -52°; O2-C3-O4-H18 -66°; O2-C3-C5-C6 62°; C3-C5-C6-C7 103°; O2-C3-C12-F13 72° | 0.0
- 2: C1-O2-C3-O4 57°; O2-C3-O4-H18 71°; O2-C3-C5-C6 -69°; C3-C5-C6-C7 83°; O2-C3-C12-F13 -171° | 0.7
- 3: C1-O2-C3-O4 -65°; O2-C3-O4-H18 -59°; O2-C3-C5-C6 168°; C3-C5-C6-C7 77°; O2-C3-C12-F13 59° | 3.6
- 4: C1-O2-C3-O4 53°; O2-C3-O4-H18 69°; O2-C3-C5-C6 -69°; C3-C5-C6-C7 81°; O2-C3-C12-F13 64° | 5.0
- 5: C1-O2-C3-O4 47°; O2-C3-O4-H18 -87°; O2-C3-C5-C6 61°; C3-C5-C6-C7 101°; O2-C3-C12-F13 77° | 6.4